**Conformers (computed, isolated molecules, atoms numbered as in the SMILES, hydrogens last, ±0.1 kcal/mol)**

C[Si](C)(C)[C@H]1CCC[C@H](OC(=O)[C@@]23OCN[C@H]2CCCCS3)C1:

conformer: shape | energy above the lowest (kcal/mol)
1: C1-Si2-C5-C6 54°; C8-C9-O10-C11 80°; C9-O10-C11-O12 -5°; O10-C11-C13-O14 -79°; Si2 on C5 equatorial; O10 on C9 axial | 0.00
2: C1-Si2-C5-C6 173°; C8-C9-O10-C11 78°; C9-O10-C11-O12 2°; O10-C11-C13-O14 101°; hydrogen bond N16-H···O12 2.30 Å | 3.71
3: C1-Si2-C5-C6 -72°; C8-C9-O10-C11 162°; C9-O10-C11-O12 -7°; O10-C11-C13-O14 -67° | 4.86
4: C1-Si2-C5-C6 -174°; C8-C9-O10-C11 167°; C9-O10-C11-O12 -6°; O10-C11-C13-O14 -53° | 6.95

C[Si](C)(C)[C@H]1CCC[C@@H](OC(=O)[C@]23OCN[C@H]2CCCCS3)C1:

1: C1-Si2-C5-C6 -63°; C8-C9-O10-C11 -82°; C9-O10-C11-O12 -2°; O10-C11-C13-O14 -97°; Si2 on C5 equatorial; O10 on C9 equatorial | 0.00
2: C1-Si2-C5-C6 52°; C8-C9-O10-C11 -159°; C9-O10-C11-O12 3°; O10-C11-C13-O14 -141°; Si2 on C5 equatorial; O10 on C9 equatorial | 0.63
3: C1-Si2-C5-C6 174°; C8-C9-O10-C11 -83°; C9-O10-C11-O12 0°; O10-C11-C13-O14 -20°; Si2 on C5 equatorial; O10 on C9 equatorial | 1.26
4: C1-Si2-C5-C6 63°; C8-C9-O10-C11 -86°; C9-O10-C11-O12 2°; O10-C11-C13-O14 -25°; Si2 on C5 equatorial; O10 on C9 equatorial | 1.28
5: C1-Si2-C5-C6 -59°; C8-C9-O10-C11 -154°; C9-O10-C11-O12 0°; O10-C11-C13-O14 -176°; Si2 on C5 equatorial; O10 on C9 equatorial | 2.61

CC(=O)NCC(=O)NCc1ccccc1:

1: C1-C2-N4-C5 -169°; C2-N4-C5-C6 80°; N4-C5-C6-O7 97°; C5-C6-N8-C9 157°; C6-N8-C9-C10 -80°; hydrogen bond N8-H···O3 2.03 Å | 0.00
2: C1-C2-N4-C5 -180°; C2-N4-C5-C6 -83°; N4-C5-C6-O7 -113°; C5-C6-N8-C9 -179°; C6-N8-C9-C10 -92°; hydrogen bond N8-H···O3 2.03 Å | 1.09
3: C1-C2-N4-C5 180°; C2-N4-C5-C6 -178°; N4-C5-C6-O7 0°; C5-C6-N8-C9 176°; C6-N8-C9-C10 -95° | 1.93
4: C1-C2-N4-C5 179°; C2-N4-C5-C6 -179°; N4-C5-C6-O7 5°; C5-C6-N8-C9 -173°; C6-N8-C9-C10 91° | 1.95

CC#C[C@](O)(C#N)Cc1ccc([N+](=O)[O-])cc1:

1: C3-C4-O5-H21 -49°; C3-C4-C8-C9 57°; C4-C8-C9-C10 -94°; C11-C12-N13-O14 -180° | 0.00
2: C3-C4-O5-H21 -48°; C3-C4-C8-C9 60°; C4-C8-C9-C10 -91°; C11-C12-N13-O14 -178° | 0.00
3: C3-C4-O5-H21 -44°; C3-C4-C8-C9 -55°; C4-C8-C9-C10 -81°; C11-C12-N13-O14 -180° | 0.18
4: C3-C4-O5-H21 -52°; C3-C4-C8-C9 178°; C4-C8-C9-C10 -93°; C11-C12-N13-O14 -1° | 0.47
5: C3-C4-O5-H21 39°; C3-C4-C8-C9 -62°; C4-C8-C9-C10 -85°; C11-C12-N13-O14 -179° | 1.17

COC(=O)CC(=O)[C@H](O)[S@](C)=O:

1: C1-O2-C3-O4 -1°; O2-C3-C5-C6 171°; C3-C5-C6-O7 -118°; C5-C6-C8-O9 -173°; C6-C8-O9-H19 -7°; hydrogen bond O9-H···O7 1.99 Å | 0.00
2: C1-O2-C3-O4 0°; O2-C3-C5-C6 -30°; C3-C5-C6-O7 -98°; C5-C6-C8-O9 -172°; C6-C8-O9-H19 -8°; hydrogen bond O9-H···O7 1.99 Å | 1.20
3: C1-O2-C3-O4 -3°; O2-C3-C5-C6 -29°; C3-C5-C6-O7 122°; C5-C6-C8-O9 7°; C6-C8-O9-H19 -93°; hydrogen bond O9-H···O12 1.88 Å | 1.54
4: C1-O2-C3-O4 -4°; O2-C3-C5-C6 -105°; C3-C5-C6-O7 -108°; C5-C6-C8-O9 16°; C6-C8-O9-H19 -85°; hydrogen bond O9-H···O12 2.01 Å | 1.72

COC(=O)CC(=O)[C@H](O)[S@@](C)=O:

1: C1-O2-C3-O4 -1°; O2-C3-C5-C6 169°; C3-C5-C6-O7 -115°; C5-C6-C8-O9 -173°; C6-C8-O9-H19 -10°; hydrogen bond O9-H···O7 1.99 Å | 0.00
2: C1-O2-C3-O4 -3°; O2-C3-C5-C6 -166°; C3-C5-C6-O7 -138°; C5-C6-C8-O9 179°; C6-C8-O9-H19 -6°; hydrogen bond O9-H···O7 1.97 Å | 0.11
3: C1-O2-C3-O4 0°; O2-C3-C5-C6 -31°; C3-C5-C6-O7 -94°; C5-C6-C8-O9 -170°; C6-C8-O9-H19 -12°; hydrogen bond O9-H···O7 1.99 Å | 1.23